# Geometry (computed, gas phase, Å, at the energy minimum)

13
C4H4ClNO3
H -0.168 -1.186 1.387
O -1.216 -1.532 -0.828
C -0.779 -0.263 -0.444
H -1.042 -1.621 -1.772
N 1.308 0.758 -0.176
O 1.261 1.234 2.077
H -1.509 0.516 -0.691
Cl -1.754 0.395 2.060
H 2.198 1.184 -0.383
O 0.827 -0.113 -2.263
C 0.535 0.115 -1.118
C 0.789 0.705 1.114
C -0.449 -0.193 1.037

Structure: O=C1NC(=O)[C@@H](Cl)[C@@H]1O